## Reaction energies (calculated, isolated molecules, 298.15 K, ±0.6 kcal/mol)

reaction                                                                 ΔH (kcal/mol)
C=C(C)COOC(C)=O + ClCl → C=C(CCl)COOC(C)=O + Cl                          -28.0
CC(=O)OC1CCC(N(C)C)C(Cl)C1 + ClCl → CC(=O)OC1CC(Cl)C(N(C)C)C(Cl)C1 + Cl  -25.8
C#CC(C)=NO + [H][H] → C=CC(C)=NO                                         -44.4
Sc1ccc(-c2ccccc2)s1 + ClCl → Sc1ccc(-c2cccc(Cl)c2)s1 + Cl                -29.3
C#CC(C)=NC + [H][H] → C=CC(C)=NC                                         -44.3
N#CCc1ccccc1 + C → CC#N + Cc1ccccc1                                      -0.1